## Computed deprotonation enthalpy by substituent (gas phase, 298.15 K, ±0.02 eV)

{"substituent": "nitro", "molecule": "NCCOC(=O)C[N+](=O)[O-]", "product": "NCCOC(=O)[CH-][N+](=O)[O-]", "deprotonation_enthalpy_ev": 14.546}
{"substituent": "formyl", "molecule": "NCCOC(=O)CC=O", "product": "NCCOC(=O)[CH-]C=O", "deprotonation_enthalpy_ev": 14.581}
{"substituent": "acetyl", "molecule": "CC(=O)CC(=O)OCCN", "product": "CC(=O)[CH-]C(=O)OCCN", "deprotonation_enthalpy_ev": 14.738}
{"substituent": "trimethylsilyl", "molecule": "C[Si](C)(C)CC(=O)OCCN", "product": "C[Si](C)(C)[CH-]C(=O)OCCN", "deprotonation_enthalpy_ev": 15.488}
{"substituent": "acetamido", "molecule": "CC(=O)NCC(=O)OCCN", "product": "CC(=O)N[CH-]C(=O)OCCN", "deprotonation_enthalpy_ev": 15.503}
{"substituent": "fluoro", "molecule": "NCCOC(=O)CF", "product": "NCCOC(=O)[CH-]F", "deprotonation_enthalpy_ev": 15.868}
{"substituent": "methoxy", "molecule": "COCC(=O)OCCN", "product": "CO[CH-]C(=O)OCCN", "deprotonation_enthalpy_ev": 15.914}
{"substituent": "ethyl", "molecule": "CCCC(=O)OCCN", "product": "CC[CH-]C(=O)OCCN", "deprotonation_enthalpy_ev": 15.984}

{"substituent": "carboxymethyl", "molecule": "O=C(O)Cc1cc(OC(F)(F)F)[nH]n1", "product": "O=C(O)Cc1cc(OC(F)(F)F)[n-]n1", "deprotonation_enthalpy_ev": 13.939}
{"substituent": "bromo", "molecule": "FC(F)(F)Oc1cc(Br)n[nH]1", "product": "FC(F)(F)Oc1cc(Br)n[n-]1", "deprotonation_enthalpy_ev": 14.311}
{"substituent": "acetamido", "molecule": "CC(=O)Nc1cc(OC(F)(F)F)[nH]n1", "product": "CC(=O)Nc1cc(OC(F)(F)F)[n-]n1", "deprotonation_enthalpy_ev": 14.461}
{"substituent": "fluoro", "molecule": "Fc1cc(OC(F)(F)F)[nH]n1", "product": "Fc1cc(OC(F)(F)F)[n-]n1", "deprotonation_enthalpy_ev": 14.463}
{"substituent": "4-methoxyphenyl", "molecule": "COc1ccc(-c2cc(OC(F)(F)F)[nH]n2)cc1", "product": "COc1ccc(-c2cc(OC(F)(F)F)[n-]n2)cc1", "deprotonation_enthalpy_ev": 14.541}
{"substituent": "H", "molecule": "FC(F)(F)Oc1ccn[nH]1", "product": "FC(F)(F)Oc1ccn[n-]1", "deprotonation_enthalpy_ev": 14.734}